**Geometry (calculated, gas phase, Å, at the energy minimum)**

23
C6H7F2N3O4S
C 1.377 0.342 1.007
N 0.259 1.075 1.078
N 0.656 -1.052 -0.623
C -0.689 0.700 0.257
H -1.756 -2.624 -3.284
O -1.939 0.140 -2.694
S -1.743 -0.928 -1.763
C 3.522 0.044 1.879
H -3.039 2.764 0.914
C -0.986 -2.280 -2.596
H 3.869 -0.219 0.887
F 4.395 0.834 2.500
C -2.033 2.418 1.109
O -2.835 -1.418 -0.981
H -0.731 -3.054 -1.880
C -0.474 -0.402 -0.622
H -1.924 2.084 2.137
F 3.368 -1.064 2.614
O 2.328 0.756 1.862
H -1.303 3.193 0.897
H -0.111 -1.933 -3.134
N 1.634 -0.686 0.226
O -1.847 1.310 0.211

Structure: COc1nc(OC(F)F)nnc1S(C)(=O)=O

35
C12H14N6O2S
C 2.310 0.689 -3.533
H -1.193 -2.450 4.770
H 2.970 -0.118 -3.842
C 2.694 0.493 -1.156
C -0.661 -1.068 1.741
N -3.415 0.306 -0.297
N 0.488 1.222 -2.037
C 3.294 1.880 -1.362
H 1.245 -0.700 -2.280
C -2.672 -0.195 0.776
O -1.360 1.957 -0.961
H 0.391 -0.569 -0.347
O -4.723 0.696 0.095
H 0.547 2.142 -2.445
C -1.309 -0.396 0.668
H 1.271 -2.832 4.398
H 1.601 0.899 -4.331
N 1.317 -1.942 2.552
N 0.666 -1.320 1.607
N -0.506 -0.109 -0.438
H 2.698 2.646 -0.872
S 3.275 2.190 -3.166
H 2.304 0.375 -0.145
C -0.689 -2.120 3.873
H -5.284 0.176 -0.485
H 3.455 -0.274 -1.311
C 0.655 -2.330 3.667
H -4.375 -0.431 2.063
C -3.315 -0.617 1.979
C -0.512 1.089 -1.127
H -2.952 1.127 -0.689
C -1.405 -1.462 2.870
C 1.615 0.326 -2.229
H 4.315 1.942 -0.997
N -2.738 -1.222 2.990

Structure: O=C(Nc1c(NO)cnc2ccnnc12)N[C@@H]1CCSC1

31
C11H19N
H 3.213 -0.744 1.327
H -2.363 1.258 -1.814
H 2.295 0.565 3.801
N -3.017 -0.885 -0.526
H -1.107 -1.582 -0.958
C -1.583 -0.920 -0.233
C 1.886 -0.117 3.059
H 2.294 -0.320 -1.231
H -3.409 -1.814 -0.453
C 0.696 -0.107 -2.567
C 1.260 -0.018 -1.360
H 0.292 1.266 2.479
C 2.439 -0.037 1.620
H -0.373 -0.321 2.918
H 0.837 1.530 0.025
H 2.771 0.975 1.381
H 0.832 -1.344 0.985
H 1.274 -0.501 -3.394
C 0.485 0.192 2.486
H -1.342 -0.562 -3.021
C 0.999 -0.271 1.104
C -0.981 0.480 -0.339
H -1.365 -1.324 0.761
H -3.494 -0.320 0.167
C 0.542 0.483 -0.133
H -0.835 2.130 -1.694
C -0.717 0.318 -2.840
H 1.937 -1.134 3.444
H -0.750 0.901 -3.763
C -1.289 1.135 -1.687
H -1.428 1.088 0.456

Structure: NC[C@@H]1CCC=C[C@@H]1C1CCC1

24
C10H7F2N3O2
F -0.608 1.258 -2.362
H -2.309 -4.875 -0.005
F -2.273 1.494 -1.014
C -1.512 -4.212 -0.290
H 2.824 3.195 0.323
C 0.391 -3.541 -0.842
C -0.557 1.573 1.253
C 1.081 2.193 -0.415
O -1.221 -0.381 -0.969
C -1.029 1.012 -1.117
H -0.078 2.092 3.274
N -0.233 -4.646 -0.535
H 2.085 3.136 2.680
O 0.981 -0.820 -1.324
C -0.134 1.614 -0.073
C -0.134 -1.153 -1.056
H 1.402 2.201 -1.445
C 0.246 2.121 2.244
H 1.426 -3.421 -1.107
H -1.506 1.119 1.502
N -1.711 -2.923 -0.427
N -0.470 -2.487 -0.786
C 1.877 2.743 0.582
C 1.462 2.707 1.908

Structure: O=C(OC(F)(F)c1ccccc1)n1cncn1